Torsional profiles (computed, gas phase, the rest relaxed at each angle, atoms numbered as in the SMILES, hydrogens last, from a machine-learned potential, ±0.004 eV):

O=c1ccoc(-c2ccc(C(F)(F)F)cc2)c1

C9-C10-C11-F12 angle (degrees)	relative energy (eV)
-120	0.001
-60	0.001
0	0.000
60	0.001
120	0.001
180	0.001

CC#CCSC(C)=O

C4-S5-C6-C7 angle (degrees)	relative energy (eV)
-120	0.352
-60	0.431
0	0.194
60	0.431
120	0.352
180	0.000

O=C1CCC[C@@H]1c1cccs1

C5-C6-C7-C8 angle (degrees)	relative energy (eV)
-120	0.011
-60	0.037
0	0.006
60	0.042
120	0.014
180	0.011

O[C@@H]1CCN=N1

H7-O1-C2-C3 angle (degrees)	relative energy (eV)
-120	0.107
-60	0.152
0	0.150
60	0.052
120	0.048
180	0.001